# Vibrations, computed (isolated molecules, harmonic)

## c1nc(OC[C@H]2CC[C@H]3CCCCCC[C@@]34CCCC[C@@H]24)no1, C19H30N2O2

Frequencies (harmonic, cm-1): 26, 32, 56, 80, 95, 103, 126, 160, 165, 203, 224, 233, 251, 270, 293, 307, 321, 325, 341, 347, 362, 384, 415, 423, 436, 456, 492, 510, 541, 547, 608, 610, 629, 668, 708, 712, 748, 767, 769, 787, 811, 819, 826, 860, 870, 891, 894, 914, 916, 930, 947, 955, 965, 975, 983, 994, 1007, 1016, 1031, 1040, 1056, 1062, 1071, 1077, 1101, 1107, 1117, 1120, 1127, 1147, 1149, 1159, 1160, 1181, 1188, 1199, 1206, 1227, 1234, 1268, 1277, 1281, 1300, 1308, 1312, 1313, 1318, 1320, 1321, 1339, 1352, 1355, 1359, 1369, 1372, 1377, 1378, 1383, 1388, 1395, 1397, 1399, 1402, 1406, 1408, 1417, 1420, 1429, 1482, 1484, 1488, 1493, 1494, 1495, 1497, 1501, 1506, 1515, 1519, 1524, 1531, 1568, 1625, 2994, 3004, 3010, 3016, 3021, 3025, 3027, 3030, 3033, 3036, 3037, 3042, 3046, 3049, 3050, 3054, 3055, 3063, 3067, 3070, 3074, 3075, 3084, 3090, 3092, 3096, 3102, 3122, 3131, 3274
Zero-point energy: 1255 kJ/mol
Entropy at 298.15 K (vibrations below 60 cm^-1 counted as 60): 597.7 J/(mol K)
Rotational constants (GHz): 0.408, 0.158, 0.134

## N#Cc1c[nH]nc1C(F)(F)F, C5H2F3N3

Frequencies (harmonic, cm-1): 14, 98, 147, 169, 212, 362, 383, 386, 496, 537, 570, 577, 588, 637, 673, 754, 764, 846, 957, 1077, 1095, 1176, 1195, 1243, 1301, 1327, 1422, 1501, 1547, 1596, 2297, 3282, 3674
Zero-point energy: 197 kJ/mol
Entropy at 298.15 K (vibrations below 60 cm^-1 counted as 60): 393.2 J/(mol K)
Rotational constants (GHz): 1.481, 1.135, 0.723

## C#Cc1sc(F)c(C)c1N(C(=O)O)[C@H]1N[C@@H](O)S[C@H]1N(N)CCO, C13H17FN4O4S2

Frequencies (harmonic, cm-1): 11, 38, 48, 57, 67, 76, 80, 89, 95, 108, 113, 125, 133, 154, 196, 202, 205, 232, 241, 248, 258, 283, 284, 300, 305, 336, 348, 376, 403, 404, 416, 429, 452, 473, 482, 509, 526, 546, 549, 553, 570, 574, 592, 622, 671, 684, 693, 713, 753, 773, 780, 784, 796, 825, 900, 913, 957, 988, 1014, 1037, 1058, 1062, 1078, 1080, 1085, 1109, 1129, 1137, 1158, 1184, 1194, 1217, 1230, 1242, 1256, 1268, 1292, 1304, 1337, 1340, 1367, 1383, 1396, 1401, 1405, 1416, 1432, 1439, 1443, 1457, 1464, 1480, 1490, 1501, 1515, 1536, 1640, 1684, 1790, 2158, 3022, 3027, 3050, 3052, 3059, 3096, 3104, 3120, 3122, 3149, 3382, 3456, 3519, 3534, 3794, 3804, 3848
Zero-point energy: 818 kJ/mol
Entropy at 298.15 K (vibrations below 60 cm^-1 counted as 60): 706.3 J/(mol K)
Rotational constants (GHz): 0.250, 0.185, 0.154

## C#Cc1sc(F)c(C)c1N(C(=O)O)[C@H]1N[C@@H](O)S[C@@H]1N(N)CCO, C13H17FN4O4S2

Frequencies (harmonic, cm-1): 22, 25, 32, 54, 57, 70, 85, 94, 105, 110, 133, 140, 157, 161, 182, 184, 212, 222, 256, 270, 280, 288, 301, 316, 328, 354, 385, 398, 419, 440, 447, 458, 465, 474, 487, 505, 527, 530, 537, 551, 565, 583, 586, 618, 653, 686, 700, 710, 736, 774, 791, 812, 830, 866, 892, 904, 942, 980, 997, 1041, 1057, 1064, 1088, 1099, 1111, 1114, 1127, 1152, 1178, 1189, 1203, 1213, 1228, 1237, 1248, 1266, 1296, 1302, 1307, 1325, 1353, 1369, 1388, 1398, 1415, 1418, 1436, 1442, 1445, 1462, 1486, 1490, 1496, 1507, 1527, 1544, 1645, 1656, 1790, 2154, 2974, 3006, 3044, 3056, 3070, 3085, 3106, 3115, 3140, 3146, 3415, 3453, 3509, 3575, 3762, 3784, 3796
Zero-point energy: 819 kJ/mol
Entropy at 298.15 K (vibrations below 60 cm^-1 counted as 60): 697.9 J/(mol K)
Rotational constants (GHz): 0.260, 0.178, 0.140

## NC(=O)/C(=C\Oc1ccccc1)C1CC1, C12H13NO2

Frequencies (harmonic, cm-1): 27, 39, 48, 60, 76, 165, 177, 185, 265, 288, 307, 356, 394, 419, 425, 477, 497, 543, 592, 622, 625, 632, 704, 749, 773, 781, 807, 839, 841, 847, 898, 911, 918, 942, 983, 1003, 1018, 1043, 1052, 1060, 1082, 1098, 1113, 1130, 1167, 1175, 1181, 1190, 1200, 1242, 1266, 1322, 1345, 1353, 1403, 1444, 1472, 1492, 1517, 1529, 1619, 1642, 1647, 1698, 1742, 3147, 3152, 3178, 3186, 3188, 3195, 3204, 3209, 3215, 3232, 3247, 3599, 3743
Zero-point energy: 598 kJ/mol
Entropy at 298.15 K (vibrations below 60 cm^-1 counted as 60): 496.8 J/(mol K)
Rotational constants (GHz): 1.199, 0.306, 0.267

## NCC/N=C/CC=O, C5H10N2O

Frequencies (harmonic, cm-1): 38, 59, 88, 164, 180, 230, 263, 349, 404, 480, 507, 626, 787, 859, 875, 896, 938, 964, 1049, 1066, 1087, 1126, 1134, 1198, 1218, 1257, 1340, 1349, 1370, 1397, 1426, 1431, 1456, 1491, 1509, 1658, 1722, 1783, 2974, 2997, 3009, 3021, 3034, 3084, 3088, 3096, 3506, 3591
Zero-point energy: 402 kJ/mol
Entropy at 298.15 K (vibrations below 60 cm^-1 counted as 60): 399.4 J/(mol K)
Rotational constants (GHz): 3.789, 0.972, 0.894